# Conformers (computed, gas phase, atoms numbered as in the SMILES, hydrogens last, ±0.4 kJ/mol)

## CN(C)[C@@H]1CCc2ccccc21

conformer	shape	ΔE (kJ/mol)
1	C1-N2-C4-C5 -70°	0.0
2	C1-N2-C4-C5 62°	3.1
3	C1-N2-C4-C5 165°	4.4
4	C1-N2-C4-C5 76°	8.0
5	C1-N2-C4-C5 -159°	13.6

## CN(C)[C@@H]1CCc2cnnnc2[C@@H]1B(O)O

conformer	shape	ΔE (kJ/mol)
1	C1-N2-C4-C5 -176°; C12-C13-B14-O15 42°; C13-B14-O15-H30 -1°; C13-B14-O16-H31 -5°; hydrogen bond O15-H···N11 2.04 Å; hydrogen bond O16-H···N2 1.86 Å	0.0
2	C1-N2-C4-C5 -47°; C12-C13-B14-O15 126°; C13-B14-O15-H30 -179°; C13-B14-O16-H31 179°	32.3
3	C1-N2-C4-C5 58°; C12-C13-B14-O15 124°; C13-B14-O15-H30 -177°; C13-B14-O16-H31 177°	42.0

## CN(C)[C@@H]1CCc2cnnnc2[C@H]1B(O)O

conformer	shape	ΔE (kJ/mol)
1	C1-N2-C4-C5 53°; C12-C13-B14-O15 157°; C13-B14-O15-H30 2°; C13-B14-O16-H31 -1°; hydrogen bond O15-H···N2 1.84 Å; hydrogen bond O16-H···N11 1.91 Å	0.0
2	C1-N2-C4-C5 180°; C12-C13-B14-O15 139°; C13-B14-O15-H30 177°; C13-B14-O16-H31 3°; hydrogen bond O16-H···N11 2.06 Å	5.4
3	C1-N2-C4-C5 45°; C12-C13-B14-O15 130°; C13-B14-O15-H30 -179°; C13-B14-O16-H31 8°; hydrogen bond O16-H···N11 2.02 Å	13.2
4	C1-N2-C4-C5 52°; C12-C13-B14-O15 -117°; C13-B14-O15-H30 180°; C13-B14-O16-H31 -179°	33.4
5	C1-N2-C4-C5 -157°; C12-C13-B14-O15 -126°; C13-B14-O15-H30 179°; C13-B14-O16-H31 -10°	34.0

## CN(C)[C@@H]1CCc2n[nH]c(C(F)F)c21

conformer	shape	ΔE (kJ/mol)
1	C1-N2-C4-C5 -173°; N9-C10-C11-F12 36°	0.0
2	C1-N2-C4-C5 -72°; N9-C10-C11-F12 -18°	0.1
3	C1-N2-C4-C5 -75°; N9-C10-C11-F12 135°	4.7
4	C1-N2-C4-C5 -158°; N9-C10-C11-F12 -2°	5.9
5	C1-N2-C4-C5 60°; N9-C10-C11-F12 -164°	8.8

## CN(C)[C@@H]1CN(CNN)[C@@H](C(F)F)[C@](C)(C(F)(F)F)[C@H]1C(F)(F)F

conformer	shape	ΔE (kJ/mol)
1	C1-N2-C4-C5 49°; C5-N6-C7-N8 70°; N6-C7-N8-N9 77°; C7-N8-N9-H37 -82°; N6-C10-C11-F12 -89°; N2 on C4 equatorial; C7 on N6 equatorial; C11 on C10 equatorial; C15 on C14 axial; C16 on C14 equatorial; C21 on C20 equatorial	0.0
2	C1-N2-C4-C5 56°; C5-N6-C7-N8 -165°; N6-C7-N8-N9 79°; C7-N8-N9-H37 -149°; N6-C10-C11-F12 -55°	6.1
3	C1-N2-C4-C5 54°; C5-N6-C7-N8 -61°; N6-C7-N8-N9 107°; C7-N8-N9-H37 92°; N6-C10-C11-F12 -68°; N2 on C4 equatorial; C7 on N6 equatorial; C11 on C10 equatorial; C15 on C14 axial; C16 on C14 equatorial; C21 on C20 equatorial	24.1
4	C1-N2-C4-C5 53°; C5-N6-C7-N8 -61°; N6-C7-N8-N9 110°; C7-N8-N9-H37 33°; N6-C10-C11-F12 51°; N2 on C4 equatorial; C7 on N6 equatorial; C11 on C10 equatorial; C15 on C14 axial; C16 on C14 equatorial; C21 on C20 equatorial	27.3

## CN(C)[C@@H]1CN[C@H](COc2ccccc2)C1

conformer	shape	ΔE (kJ/mol)
1	C1-N2-C4-C5 -58°; N6-C7-C8-O9 60°; C7-C8-O9-C10 -178°; C8-O9-C10-C11 -2°	0.0
2	C1-N2-C4-C5 175°; N6-C7-C8-O9 -178°; C7-C8-O9-C10 -179°; C8-O9-C10-C11 -1°	1.7
3	C1-N2-C4-C5 176°; N6-C7-C8-O9 68°; C7-C8-O9-C10 -176°; C8-O9-C10-C11 0°	2.5
4	C1-N2-C4-C5 177°; N6-C7-C8-O9 -64°; C7-C8-O9-C10 179°; C8-O9-C10-C11 0°	5.7
5	C1-N2-C4-C5 167°; N6-C7-C8-O9 177°; C7-C8-O9-C10 175°; C8-O9-C10-C11 2°	7.1